A relaxed molecule: computed positions (Å); atoms in no particular order

atom x y z
N1 -0.955 1.742 -3.407
N2 -0.887 -1.701 4.379
C3 0.093 0.091 -0.352
H4 0.057 -0.429 -2.400
H5 0.852 -1.915 -0.603
H6 1.607 -0.322 3.085
C7 -0.148 0.324 -1.649
C8 0.656 -0.549 2.601
O9 -0.930 2.542 -1.293
C10 -0.713 1.632 -2.073
H11 -1.404 2.576 -3.736
C12 0.881 -1.460 1.425
H13 -0.875 0.956 -4.021
C14 0.633 -1.159 0.142
H15 -0.142 0.896 0.334
H16 0.209 0.397 2.307
H17 1.277 -2.438 1.663
C18 -0.210 -1.183 3.599

SMILES: N#CC/C=C\C=C\C(N)=O